Molecules relaxed and distorted: computed positions (Å); atoms in the order of the SMILES, hydrogens last

**C=C[C@H](OC(C)=N)c1ccc(N)cc1**

0.64 eV higher:
atom  x (Å)  y (Å)  z (Å)
C1    -3.43  -0.47  -0.32
C2    -2.36  -0.44  -1.02
C3    -1.00  -0.85  -0.57
O4    -1.08  -1.27  0.82
C5    -0.17  -2.12  1.25
C6    -0.41  -2.47  2.73
N7    0.70   -2.62  0.47
C8    0.01   0.28   -0.68
C9    1.30   0.03   -1.28
C10   2.18   1.10   -1.38
C11   1.90   2.35   -0.85
N12   2.77   3.39   -1.00
C13   0.66   2.59   -0.29
C14   -0.26  1.57   -0.19
H15   -4.40  -0.16  -0.77
H16   -3.45  -0.79  0.69
H17   -2.39  -0.07  -2.06
H18   -0.62  -1.74  -1.21
H19   -1.37  -2.75  2.86
H20   0.29   -3.17  3.10
H21   -0.29  -1.48  3.23
H22   1.32   -3.27  1.03
H23   1.52   -0.93  -1.67
H24   3.12   0.88   -1.84
H25   2.68   4.13   -0.31
H26   3.73   3.11   -1.09
H27   0.40   3.53   0.15
H28   -1.19  1.75   0.27

Relaxed:
atom  x (Å)  y (Å)  z (Å)
C1    -3.46  -0.47  -0.32
C2    -2.35  -0.45  -1.04
C3    -0.99  -0.86  -0.57
O4    -1.11  -1.29  0.80
C5    -0.18  -2.16  1.25
C6    -0.39  -2.42  2.71
N7    0.71   -2.64  0.48
C8    0.02   0.26   -0.68
C9    1.25   0.06   -1.29
C10   2.18   1.09   -1.39
C11   1.89   2.35   -0.87
N12   2.79   3.41   -1.02
C13   0.64   2.56   -0.27
C14   -0.28  1.53   -0.18
H15   -4.40  -0.15  -0.75
H16   -3.46  -0.81  0.71
H17   -2.37  -0.10  -2.07
H18   -0.63  -1.70  -1.16
H19   -1.41  -2.76  2.88
H20   0.31   -3.16  3.07
H21   -0.26  -1.49  3.27
H22   1.29   -3.28  1.01
H23   1.50   -0.93  -1.66
H24   3.13   0.91   -1.86
H25   2.68   4.14   -0.34
H26   3.75   3.12   -1.11
H27   0.40   3.54   0.12
H28   -1.24  1.71   0.29

**CC(C)/C=C(\O)Cc1ccc(C#N)cc1**

6.23 eV higher:
atom  x (Å)  y (Å)  z (Å)
C1    1.97   -1.27  -2.43
C2    1.65   -1.74  -1.00
C3    0.82   -3.03  -1.09
C4    1.08   -0.62  -0.07
C5    1.37   -0.25  1.12
O6    2.50   -0.69  1.62
C7    0.80   0.71   1.94
C8    -0.62  1.29   1.39
C9    -0.46  2.36   0.41
C10   -1.78  2.69   -0.09
C11   -2.95  2.02   0.42
C12   -4.05  2.60   -0.33
N13   -5.15  2.98   -0.81
C14   -2.87  1.20   1.25
C15   -1.68  0.75   1.83
H16   2.58   -1.88  -3.06
H17   1.08   -0.88  -2.82
H18   2.65   -0.40  -2.27
H19   2.63   -2.18  -0.59
H20   0.59   -3.56  -0.05
H21   1.31   -3.65  -1.90
H22   -0.27  -2.81  -1.57
H23   0.07   -0.33  -0.42
H24   3.05   -1.28  1.04
H25   0.70   0.32   2.98
H26   1.59   1.52   2.03
H27   0.38   2.66   0.18
H28   -1.72  3.51   -0.77
H29   -3.83  0.54   1.46
H30   -1.77  -0.23  2.41

Relaxed:
atom  x (Å)  y (Å)  z (Å)
C1    2.01   -1.20  -2.37
C2    1.69   -1.81  -1.00
C3    0.81   -3.05  -1.15
C4    1.02   -0.79  -0.12
C5    1.48   -0.30  1.03
O6    2.67   -0.65  1.61
C7    0.80   0.73   1.89
C8    -0.50  1.23   1.34
C9    -0.52  2.28   0.43
C10   -1.72  2.73   -0.12
C11   -2.92  2.12   0.25
C12   -4.16  2.58   -0.30
N13   -5.16  2.95   -0.75
C14   -2.91  1.06   1.16
C15   -1.71  0.62   1.70
H16   2.49   -1.94  -3.01
H17   1.09   -0.88  -2.85
H18   2.67   -0.34  -2.27
H19   2.64   -2.13  -0.55
H20   0.62   -3.51  -0.18
H21   1.29   -3.78  -1.79
H22   -0.14  -2.77  -1.60
H23   0.06   -0.42  -0.47
H24   3.11   -1.30  1.06
H25   0.65   0.29   2.88
H26   1.49   1.56   2.03
H27   0.41   2.76   0.14
H28   -1.73  3.55   -0.82
H29   -3.84  0.59   1.45
H30   -1.70  -0.20  2.40

**CC(=O)ON[C@H](C(=O)O)c1ccc(N)cc1**

Relaxed:
atom  x (Å)  y (Å)  z (Å)
C1    2.27   3.85   -2.15
C2    2.13   2.61   -1.32
O3    2.81   2.32   -0.37
O4    1.14   1.82   -1.80
N5    1.03   0.58   -1.07
C6    -0.39  0.41   -0.80
C7    -0.99  1.61   -0.09
O8    -0.40  2.34   0.66
O9    -2.30  1.76   -0.38
C10   -0.56  -0.82  0.06
C11   -1.06  -2.00  -0.49
C12   -1.18  -3.15  0.27
C13   -0.81  -3.14  1.62
N14   -0.88  -4.31  2.38
C15   -0.31  -1.96  2.17
C16   -0.19  -0.82  1.40
H17   1.30   4.18   -2.51
H18   2.90   3.63   -3.01
H19   2.74   4.62   -1.55
H20   1.53   0.76   -0.20
H21   -0.91  0.27   -1.74
H22   -2.62  2.50   0.14
H23   -1.35  -2.02  -1.54
H24   -1.57  -4.06  -0.17
H25   -1.56  -4.98  2.06
H26   -0.94  -4.16  3.37
H27   -0.01  -1.95  3.21
H28   0.19   0.09   1.85

2.91 eV higher:
atom  x (Å)  y (Å)  z (Å)
C1    2.32   3.84   -2.08
C2    2.16   2.60   -1.36
O3    2.85   2.36   -0.33
O4    1.15   1.81   -1.89
N5    0.98   0.64   -1.14
C6    -0.31  0.42   -0.76
C7    -1.03  1.58   -0.03
O8    -0.48  2.37   0.55
O9    -2.28  1.79   -0.37
C10   -0.52  -0.79  0.06
C11   -1.08  -1.99  -0.52
C12   -1.16  -3.21  0.26
C13   -0.84  -3.16  1.64
N14   -0.93  -4.28  2.34
C15   -0.35  -1.99  2.15
C16   -0.15  -0.82  1.47
H17   1.24   4.17   -2.50
H18   2.88   3.61   -2.92
H19   2.78   4.57   -1.57
H20   1.54   0.73   -0.19
H21   -0.92  0.31   -1.76
H22   -2.58  2.56   0.09
H23   -1.30  -1.95  -1.51
H24   -1.61  -4.01  -0.20
H25   -1.52  -4.93  2.01
H26   -0.98  -4.12  3.41
H27   -0.01  -1.94  3.17
H28   0.16   0.05   1.87

**C=C(/C=C/C1CC1)c1ccc(Cl)cc1**

Relaxed:
atom  x (Å)  y (Å)  z (Å)
C1    -1.62  2.73   -0.25
C2    -0.97  1.56   -0.12
C3    -1.61  0.40   0.51
C4    -1.03  -0.79  0.66
C5    -1.67  -1.96  1.28
C6    -0.83  -2.92  2.08
C7    -1.35  -3.33  0.74
C8    0.42   1.41   -0.61
C9    0.67   1.04   -1.93
C10   1.97   0.89   -2.39
C11   3.03   1.12   -1.53
Cl12  4.66   0.94   -2.10
C13   2.81   1.49   -0.21
C14   1.50   1.64   0.24
H15   -1.15  3.58   -0.71
H16   -2.64  2.84   0.11
H17   -2.63  0.55   0.86
H18   -0.01  -0.94  0.31
H19   -2.68  -1.80  1.63
H20   -1.27  -3.36  2.96
H21   0.23   -2.70  2.16
H22   -2.16  -4.05  0.71
H23   -0.66  -3.38  -0.09
H24   -0.16  0.86   -2.60
H25   2.17   0.60   -3.42
H26   3.65   1.67   0.45
H27   1.32   1.92   1.27

4.96 eV higher:
atom  x (Å)  y (Å)  z (Å)
C1    -1.70  2.73   -0.30
C2    -0.86  1.47   -0.11
C3    -1.64  0.31   0.50
C4    -1.12  -0.82  0.69
C5    -1.65  -1.94  1.27
C6    -0.85  -2.88  2.07
C7    -1.32  -3.38  0.66
C8    0.48   1.39   -0.66
C9    0.79   1.08   -1.92
C10   1.92   0.98   -2.39
C11   3.15   1.11   -1.56
Cl12  4.72   1.03   -1.98
C13   2.77   1.59   -0.21
C14   1.52   1.62   0.25
H15   -1.09  3.73   -0.60
H16   -2.73  2.80   -0.09
H17   -2.75  0.58   0.83
H18   -0.16  -0.84  0.23
H19   -2.74  -1.82  1.66
H20   -1.13  -3.34  2.90
H21   0.26   -2.87  2.09
H22   -2.18  -3.92  0.53
H23   -0.74  -3.33  -0.18
H24   -0.10  0.78   -2.46
H25   2.04   0.54   -3.36
H26   3.59   1.58   0.32
H27   1.36   1.89   1.19